## Bond dissociation enthalpies, computed (isolated molecules, 298.15 K, some bonds left out, ±1.9 kJ/mol)

### NCC=CCBr

bond: radicals formed; bond dissociation enthalpy (kJ/mol)
C-Br: [CH2]C=CCN + [Br]; 237
C-N: [NH2] + [CH2]C=CCBr; 293
C-H: N[CH]C=CCBr + [H]; 317
C-H: NCC=C[CH]Br + [H]; 362
C-C: [CH2]N + [CH]=CCBr; 396
N-H: [NH]CC=CCBr + [H]; 420
C-C: [CH]=CCN + [CH2]Br; 424
C-H: NCC=[C]CBr + [H]; 449
C-H: NC[C]=CCBr + [H]; 454

### CC(=O)C=C(O)C1CO1

C-C: [CH3] + O=[C]C=C(O)C1CO1; 374
C-H: [CH2]C(=O)C=C(O)C1CO1 + [H]; 402
O-H: CC(=O)C=C([O])C1CO1 + [H]; 405
C-H: CC(=O)C=C(O)[C]1CO1 + [H]; 407
C-H: CC(=O)C=C(O)C1[CH]O1 + [H]; 439
C-C: C[C]=O + [CH]=C(O)C1CO1; 456
C-H: CC(=O)[C]=C(O)C1CO1 + [H]; 492
C-O: CC(=O)C=[C]C1CO1 + [OH]; 502